**Bonds broken and formed (calculated, gas phase, 298.15 K, bond dissociation enthalpies in kcal/mol, from a machine-learned potential, ±0.5 kcal/mol)**

C=C(C)C[SiH2]c1ccccc1 + hydrogen sulfide, S -> C=C(C)S + C[SiH2]c1ccccc1: ΔH 2.7 kcal/mol
  broken: C-C in C=C(C)C[SiH2]c1ccccc1 97.8, S-H in hydrogen sulfide, S 90.9
  formed: C-S in C=C(C)S 84.4, C-H in C[SiH2]c1ccccc1 101.6

FC(F)(F)CC#CCCl + chlorine, ClCl -> ClC#CCCl + FC(F)(F)CCl: ΔH -8.9 kcal/mol
  broken: C-C in FC(F)(F)CC#CCCl 126.1, Cl-Cl in chlorine, ClCl 57.8
  formed: C-Cl in ClC#CCCl 110.2, C-Cl in FC(F)(F)CCl 82.6

CC(=O)OCC=COS(C)(=O)=O + chloromethane, CCl -> COCC=COS(C)(=O)=O + acetyl chloride, CC(=O)Cl: ΔH 17.6 kcal/mol
  broken: O-C in CC(=O)OCC=COS(C)(=O)=O 102.7, C-Cl in chloromethane, CCl 83.6
  formed: O-C in COCC=COS(C)(=O)=O 84.5, C-Cl in acetyl chloride, CC(=O)Cl 84.2